# Computed tautomers (gas phase, 298.15 K, ±0.018 eV)

| tautomer A | tautomer B | ΔH (A to B) (eV) | ΔG (A to B) (eV) |
| --- | --- | --- | --- |
| COCNC(=O)OCN | COCN=C(O)OCN | 0.816 | 0.821 |
| COCNC(=O)OCO | COCN=C(O)OCO | 0.825 | 0.826 |
| COCNC(=O)OCS | COCN=C(O)OCS | 0.773 | 0.803 |
| COCOC(=O)NCS | COCOC(O)=NCS | 0.860 | 0.866 |
| CSCNC(=O)OCN | CSCN=C(O)OCN | 0.872 | 0.897 |
| CSCNC(=O)OCS | CSCN=C(O)OCS | 0.814 | 0.822 |
| CSCOC(=O)NCF | CSCOC(O)=NCF | 0.829 | 0.841 |
| CSCOC(=O)NCO | CSCOC(O)=NCO | 0.869 | 0.886 |
| CSCOC(=O)NCS | CSCOC(O)=NCS | 0.791 | 0.815 |
| N#CCNC(=O)OCO | N#CCN=C(O)OCO | 0.722 | 0.738 |
| N#CCNC(=O)OCS | N#CCN=C(O)OCS | 0.751 | 0.759 |
| NCCOC(=O)NCO | NCCOC(O)=NCO | 0.823 | 0.846 |